Conformers, computed (isolated molecules, atoms numbered as in the SMILES, hydrogens last, machine-learned potential, ±0.004 eV)

CO[C@@H]1C[C@H](OC(F)(F)F)C[C@@H]2NCOC[C@@H]21

conformer  shape                                                                                                                                                                             relative energy (eV)
1          C1-O2-C3-C4 -168°; C4-C5-O6-C7 106°; C5-O6-C7-F8 -58°; O2 on C3 equatorial; O6 on C5 equatorial; N13 on C12 equatorial; C16 on C17 axial; C11 on C12 axial; C3 on C17 equatorial  0.000
2          C1-O2-C3-C4 -168°; C4-C5-O6-C7 134°; C5-O6-C7-F8 -63°; O2 on C3 equatorial; O6 on C5 equatorial; N13 on C12 equatorial; C16 on C17 axial; C11 on C12 axial; C3 on C17 equatorial  0.000
3          C1-O2-C3-C4 -76°; C4-C5-O6-C7 173°; C5-O6-C7-F8 -42°; O2 on C3 equatorial; O6 on C5 equatorial; N13 on C12 equatorial; C16 on C17 axial; C11 on C12 axial; C3 on C17 equatorial   0.046
4          C1-O2-C3-C4 35°; C4-C5-O6-C7 173°; C5-O6-C7-F8 -162°; O2 on C3 equatorial; O6 on C5 equatorial; N13 on C12 equatorial; C16 on C17 axial; C11 on C12 axial; C3 on C17 equatorial   0.212
5          C1-O2-C3-C4 -73°; C4-C5-O6-C7 104°; C5-O6-C7-F8 -58°                                                                                                                              0.227

CO[C@@H]1C[C@H](OC(F)(F)F)C[C@@H]2NCOC[C@H]21

conformer  shape                                                                                                                                                                                     relative energy (eV)
1          C1-O2-C3-C4 -73°; C4-C5-O6-C7 107°; C5-O6-C7-F8 63°; O2 on C3 equatorial; O6 on C5 equatorial; N13 on C12 equatorial; C16 on C17 equatorial; C11 on C12 equatorial; C3 on C17 equatorial  0.000
2          C1-O2-C3-C4 -74°; C4-C5-O6-C7 68°; C5-O6-C7-F8 -79°; O2 on C3 equatorial; O6 on C5 equatorial; N13 on C12 equatorial; C16 on C17 equatorial; C11 on C12 equatorial; C3 on C17 equatorial  0.037
3          C1-O2-C3-C4 61°; C4-C5-O6-C7 172°; C5-O6-C7-F8 79°; O2 on C3 equatorial; O6 on C5 equatorial; N13 on C12 equatorial; C16 on C17 equatorial; C11 on C12 equatorial; C3 on C17 equatorial   0.111
4          C1-O2-C3-C4 -71°; C4-C5-O6-C7 -86°; C5-O6-C7-F8 47°; O2 on C3 equatorial; O6 on C5 equatorial; N13 on C12 equatorial; C16 on C17 equatorial; C11 on C12 equatorial; C3 on C17 equatorial  0.123